**Calculated heats of reaction (gas phase, 298.15 K, ±0.017 to 0.05 eV)**

{"reaction": "C#CCNC(=O)CC(C)(C)C + O = C#CCN + CC(C)(C)CC(=O)O", "heat_of_reaction_ev": 0.202}
{"reaction": "C#CCNC(=O)CC(C)(C)C + C = C#CCNC(C)=O + CC(C)(C)C", "heat_of_reaction_ev": 0.078}
{"reaction": "COCNC(=O)C(N)O + C = COCNC(C)=O + NCO", "heat_of_reaction_ev": 0.402}
{"reaction": "COCNC(=O)C(N)O = COCNC(=O)C(N)=O + [H][H]", "heat_of_reaction_ev": 0.087}
{"reaction": "CCc1nc(C(=O)O)c[nH]1 + C = CCc1nc(C)c[nH]1 + O=CO", "heat_of_reaction_ev": 0.456}
{"reaction": "CCc1nc(C(=O)O)c[nH]1 + CN = CCc1nc(C(=O)NC)c[nH]1 + O", "heat_of_reaction_ev": -0.392}
{"reaction": "CPc1ccc(N)cc1 + ClCl = Nc1ccc(PCCl)cc1 + Cl", "heat_of_reaction_ev": -1.164}
{"reaction": "CPc1ccc(N)cc1 + O[N+](=O)[O-] = CPc1ccc(N)c([N+](=O)[O-])c1 + O", "heat_of_reaction_ev": -1.395}
{"reaction": "COc1ccc(CC(=O)SCN)cc1 + OO = COc1ccc(CC(=O)S(=O)CN)cc1 + O", "heat_of_reaction_ev": -1.822}
{"reaction": "COc1ccc(CC(=O)SCN)cc1 + O[N+](=O)[O-] = COc1ccc(CC(=O)SCN)cc1[N+](=O)[O-] + O", "heat_of_reaction_ev": -1.031}
{"reaction": "O=c1cc(-c2ccc(Cl)cc2)oc2ccccc12 + ClCl = O=c1cc(-c2ccc(Cl)cc2)oc2ccc(Cl)cc12 + Cl", "heat_of_reaction_ev": -1.234}
{"reaction": "O=c1cc(-c2ccc(Cl)cc2)oc2ccccc12 + O[N+](=O)[O-] = O=c1cc(-c2ccc(Cl)cc2[N+](=O)[O-])oc2ccccc12 + O", "heat_of_reaction_ev": -1.031}
{"reaction": "CC1C2CC12 + ClCl = CC1(Cl)C2CC21 + Cl", "heat_of_reaction_ev": -1.424}
{"reaction": "CC1C2CC12 + [H][H] = CC1CC1C", "heat_of_reaction_ev": -2.044}
{"reaction": "COCNS(=O)(=O)CC(C)=O + C#N = COCNS(=O)(=O)CC(C)(O)C#N", "heat_of_reaction_ev": -0.531}
{"reaction": "COCNS(=O)(=O)CC(C)=O + CO = COCNS(=O)(=O)CC(C)(O)OC", "heat_of_reaction_ev": -0.586}
{"reaction": "NC(=O)c1cscc1C=O + ClCl = NC(=O)c1csc(Cl)c1C=O + Cl", "heat_of_reaction_ev": -1.024}
{"reaction": "NC(=O)c1cscc1C=O + O[N+](=O)[O-] = NC(=O)c1c(C=O)csc1[N+](=O)[O-] + O", "heat_of_reaction_ev": -0.784}
{"reaction": "CC(=O)OCCc1cccc(C(N)=O)c1 + ClCl = CC(=O)OCCc1cc(Cl)cc(C(N)=O)c1 + Cl", "heat_of_reaction_ev": -1.180}
{"reaction": "CC(=O)OCCc1cccc(C(N)=O)c1 + C = CCc1cccc(C(N)=O)c1 + COC(C)=O", "heat_of_reaction_ev": 0.322}
{"reaction": "C=COCS(C)=O + C=CC=C = CS(=O)COC1CC=CCC1", "heat_of_reaction_ev": -1.724}
{"reaction": "C=COCS(C)=O + BrBr = CS(=O)COC(Br)CBr", "heat_of_reaction_ev": -1.285}
{"reaction": "NCCN=CCCc1ccccc1 + ClCl = NCC(Cl)N=CCCc1ccccc1 + Cl", "heat_of_reaction_ev": -1.492}
{"reaction": "NCCN=CCCc1ccccc1 + O[N+](=O)[O-] = NCCN=CCCc1ccccc1[N+](=O)[O-] + O", "heat_of_reaction_ev": -1.270}